**Computed electron affinities of radicals (isolated molecules, 298.15 K, ±0.02 eV)**

| radical | anion | electron affinity (eV) |
| --- | --- | --- |
| N#CN1CC(C[NH])CC1=O | N#CN1CC(C[NH-])CC1=O | 1.683 |
| NC(=O)[C]1CC(=O)N(C2CC2)C1 | NC(=O)[C-]1CC(=O)N(C2CC2)C1 | 1.764 |
| NC(=O)[C]1CC(=O)N(Cc2ccccc2)C1 | NC(=O)[C-]1CC(=O)N(Cc2ccccc2)C1 | 1.805 |
| NC(=O)[C]1CC(=O)N(S)C1 | NC(=O)[C-]1CC(=O)N(S)C1 | 1.920 |
| NC(=O)[C]1CC(=O)N(c2ccccc2)C1 | NC(=O)[C-]1CC(=O)N(c2ccccc2)C1 | 1.953 |
| NC(=O)[C]1CC(=O)N(C(N)=O)C1 | NC(=O)[C-]1CC(=O)N(C(N)=O)C1 | 1.969 |
| NC(=O)C1[CH]C(=O)N(C2CC2)C1 | NC(=O)C1[CH-]C(=O)N(C2CC2)C1 | 2.065 |
| NC(=O)[C]1CC(=O)N(Cl)C1 | NC(=O)[C-]1CC(=O)N(Cl)C1 | 2.078 |
| NC(=O)C1[CH]C(=O)N(Cc2ccccc2)C1 | NC(=O)C1[CH-]C(=O)N(Cc2ccccc2)C1 | 2.110 |
| NC(=O)[C]1CC(=O)N(C(=O)O)C1 | NC(=O)[C-]1CC(=O)N(C(=O)O)C1 | 2.238 |
| N#CN1CC[CH]C1=O | N#CN1CC[CH-]C1=O | 2.298 |
| NC(=O)C1[CH]C(=O)N(c2ccccc2)C1 | NC(=O)C1[CH-]C(=O)N(c2ccccc2)C1 | 2.350 |
| NC(=O)C1[CH]C(=O)N(S)C1 | NC(=O)C1[CH-]C(=O)N(S)C1 | 2.364 |
| NC(=O)C1CC(=O)N([S])C1 | NC(=O)C1CC(=O)N([S-])C1 | 2.488 |
| NC(=O)C1[CH]C(=O)N(Cl)C1 | NC(=O)C1[CH-]C(=O)N(Cl)C1 | 2.498 |
| N#CN1CC(CN)[CH]C1=O | N#CN1CC(CN)[CH-]C1=O | 2.503 |
| NC(=O)C1[CH]C(=O)N(C(N)=O)C1 | NC(=O)C1[CH-]C(=O)N(C(N)=O)C1 | 2.662 |
| N#CN1CC(S)[CH]C1=O | N#CN1CC(S)[CH-]C1=O | 2.680 |
| N#CN1CC(F)[CH]C1=O | N#CN1CC(F)[CH-]C1=O | 3.043 |
| NC(=O)C1[CH]C(=O)N(C(=O)O)C1 | NC(=O)C1[CH-]C(=O)N(C(=O)O)C1 | 3.060 |
| N#CN1CC([S])CC1=O | N#CN1CC([S-])CC1=O | 3.092 |
| [NH]C(=O)C1CC(=O)N(C2CC2)C1 | [NH-]C(=O)C1CC(=O)N(C2CC2)C1 | 3.270 |
| N#CN1CC([N+](=O)[O-])[CH]C1=O | N#CN1CC([N+](=O)[O-])[CH-]C1=O | 3.293 |
| [NH]C(=O)C1CC(=O)N(Cc2ccccc2)C1 | [NH-]C(=O)C1CC(=O)N(Cc2ccccc2)C1 | 3.299 |
| [NH]C(=O)N1CC(C(N)=O)CC1=O | [NH-]C(=O)N1CC(C(N)=O)CC1=O | 3.321 |
| [NH]C(=O)C1CC(=O)N(S)C1 | [NH-]C(=O)C1CC(=O)N(S)C1 | 3.444 |
| [NH]C(=O)C1CC(=O)N(c2ccccc2)C1 | [NH-]C(=O)C1CC(=O)N(c2ccccc2)C1 | 3.452 |
| [NH]C(=O)C1CC(=O)N(C(N)=O)C1 | [NH-]C(=O)C1CC(=O)N(C(N)=O)C1 | 3.466 |
| [NH]C(=O)C1CC(=O)N(Cl)C1 | [NH-]C(=O)C1CC(=O)N(Cl)C1 | 3.522 |
| [NH]C(=O)C1CC(=O)N(C(=O)O)C1 | [NH-]C(=O)C1CC(=O)N(C(=O)O)C1 | 3.685 |
| NC(=O)C1CC(=O)N(C([O])=O)C1 | NC(=O)C1CC(=O)N(C(=O)[O-])C1 | 4.104 |